## Computed bond strengths of CP(C)C1CCOCC1 (isolated molecules, 298.15 K, some bonds left out, from a machine-learned potential, ±0.5 kcal/mol)

bond,radicals formed,bond dissociation enthalpy (kcal/mol)
C-P,C[P]C + [CH]1CCOCC1,71.4
C-P,[CH3] + C[P]C1CCOCC1,74.6
C-H,CP(C)[C]1CCOCC1 + [H],94.1
C-H,[CH2]P(C)C1CCOCC1 + [H],97.3
C-H,CP(C)C1[CH]COCC1 + [H],100.8